# Calculated reaction thermochemistry (gas phase, 298.15 K, ±3 kJ/mol)

{"reaction": "COc1cccc2ccc(N)cc12 + chlorine (ClCl) = Nc1ccc2cccc(OCCl)c2c1 + hydrogen chloride (Cl)", "type": "chlorination of a saturated carbon", "reaction_enthalpy_kj_per_mol": -120, "gibbs_energy_of_reaction_kj_per_mol": -117, "log10_k": 20.6}
{"reaction": "COc1cccc2ccc(N)cc12 + chlorine (ClCl) = COc1cccc2c(Cl)cc(N)cc12 + hydrogen chloride (Cl)", "type": "chlorination of the aromatic ring", "reaction_enthalpy_kj_per_mol": -123, "gibbs_energy_of_reaction_kj_per_mol": -120, "log10_k": 21.1}